Electron affinities of radicals, computed (isolated molecules, 298.15 K, from a machine-learned potential, ±2 kJ/mol)

radical: anion; electron affinity (kJ/mol)
- [CH2]C(=O)Oc1cc(C(=O)OC)n[nH]1: [CH2-]C(=O)Oc1cc(C(=O)OC)n[nH]1; 269.2
- COC(=O)C1=N[N]C(OC(C)=O)=C1: COC(=O)c1cc(OC(C)=O)[n-]n1; 335.4
- [CH2]C(=O)Oc1cc(C(=O)OC)[nH]n1: [CH2-]C(=O)Oc1cc(C(=O)OC)[nH]n1; 218.1
- COC(=O)C1=CC(OC(C)=O)=N[N]1: COC(=O)c1cc(OC(C)=O)n[n-]1; 347.9
- COC(=O)C1=N[N]C(P(C)C)=C1: COC(=O)c1cc(P(C)C)[n-]n1; 327.5
- COC(=O)C1=CC=N[N]1: COC(=O)c1ccn[n-]1; 340.5